Reaction energies, computed (gas phase, 298.15 K, ±4 kJ/mol):

reaction: heat of reaction (kJ/mol)
- CCCOc1cccc(C(C)(C)C)c1 + O[N+](=O)[O-] ⇌ CCCOc1cc(C(C)(C)C)ccc1[N+](=O)[O-] + O: -109
- CCCOc1cccc(C(C)(C)C)c1 + ClCl ⇌ CC(Cl)COc1cccc(C(C)(C)C)c1 + Cl: -128
- CCCOc1cccc(C(C)(C)C)c1 + ClCl ⇌ CC(C)(C)c1cccc(OCCCCl)c1 + Cl: -121
- CCCOc1cccc(C(C)(C)C)c1 + ClCl ⇌ CCCOc1ccc(Cl)c(C(C)(C)C)c1 + Cl: -108
- CCCOc1cccc(C(C)(C)C)c1 + ClCl ⇌ CCCOc1cc(C(C)(C)C)ccc1Cl + Cl: -118
- CCCOc1cccc(C(C)(C)C)c1 + C ⇌ CC(C)C + CCCOc1cccc(C)c1: 13
- CCCOc1cccc(C(C)(C)C)c1 + C ⇌ CC + CCOc1cccc(C(C)(C)C)c1: 11
- CCCOc1cccc(C(C)(C)C)c1 + O[N+](=O)[O-] ⇌ CCCOc1ccc([N+](=O)[O-])c(C(C)(C)C)c1 + O: -102